Bond dissociation enthalpies, calculated (isolated molecules, 298.15 K, machine-learned potential, ±0.5 kcal/mol)

C#CC1CCC(N)C1

bond: radicals formed, bond dissociation enthalpy (kcal/mol)
C-C: [C]#C + NC1C[CH]CC1, 122.2
C-N: C#CC1C[CH]CC1 + [NH2], 84.0
C-H: [C]#CC1CCC(N)C1 + [H], 132.9
C-H: C#C[C]1CCC(N)C1 + [H], 85.0
C-H: C#CC1[CH]CC(N)C1 + [H], 98.2
C-H: C#CC1C[CH]C(N)C1 + [H], 97.6
C-H: C#CC1CC[C](N)C1 + [H], 90.5
N-H: C#CC1CCC([NH])C1 + [H], 100.9
C-H: C#CC1[CH]C(N)CC1 + [H], 99.4

C#CCC1CCCC1

C-C: [C]#C + [CH2]C1CCCC1, 125.3
C-C: C#C[CH2] + [CH]1CCCC1, 75.5
C-H: [C]#CCC1CCCC1 + [H], 133.1
C-H: C#C[CH]C1CCCC1 + [H], 88.8
C-H: C#CC[C]1CCCC1 + [H], 95.9
C-H: C#CCC1[CH]CCC1 + [H], 96.6
C-H: C#CCC1C[CH]CC1 + [H], 96.2

C1CCC(C2CC2)C1

C-C: [CH]1CCCC1 + [CH]1CC1, 94.7
C-H: [CH]1CCC(C2CC2)C1 + [H], 96.2
C-H: [CH]1CCCC1C1CC1 + [H], 96.1
C-H: C1CC[C](C2CC2)C1 + [H], 92.9
C-H: C1CCC([C]2CC2)C1 + [H], 106.0
C-H: [CH]1CC1C1CCCC1 + [H], 108.6

C1CCC(C2CCC2)C1

C-C: [CH]1CCCC1 + [CH]1CCC1, 86.8
C-H: [CH]1CCC(C2CCC2)C1 + [H], 95.9
C-H: [CH]1CCCC1C1CCC1 + [H], 96.5
C-H: C1CC[C](C2CCC2)C1 + [H], 94.3
C-H: C1C[C](C2CCCC2)C1 + [H], 98.4
C-H: [CH]1CCC1C1CCCC1 + [H], 100.3
C-H: [CH]1CC(C2CCCC2)C1 + [H], 99.9

C=CC1CCC(Br)C1

C-C: [CH]=C + BrC1C[CH]CC1, 97.5
C-Br: C=CC1C[CH]CC1 + [Br], 68.9
C-H: [CH]=CC1CCC(Br)C1 + [H], 111.4
C-H: C=[C]C1CCC(Br)C1 + [H], 107.9
C-H: C=C[C]1CCC(Br)C1 + [H], 81.5
C-H: C=CC1[CH]CC(Br)C1 + [H], 97.0
C-H: C=CC1C[CH]C(Br)C1 + [H], 93.5
C-H: C=CC1CC[C](Br)C1 + [H], 95.8
C-H: C=CC1[CH]C(Br)CC1 + [H], 93.8

C=CC1CCC(S)C1

C-C: [CH]=C + SC1C[CH]CC1, 97.2
C-S: C=CC1C[CH]CC1 + [SH], 71.5
C-H: [CH]=CC1CCC(S)C1 + [H], 111.1
C-H: C=[C]C1CCC(S)C1 + [H], 108.1
C-H: C=C[C]1CCC(S)C1 + [H], 81.4
C-H: C=CC1[CH]CC(S)C1 + [H], 96.6
C-H: C=CC1C[CH]C(S)C1 + [H], 95.9
C-H: C=CC1CC[C](S)C1 + [H], 90.6
S-H: C=CC1CCC([S])C1 + [H], 87.3
C-H: C=CC1[CH]C(S)CC1 + [H], 96.3

C=CC1CCC(SC)C1

C-C: [CH]=C + CSC1C[CH]CC1, 97.5
C-S: C=CC1C[CH]CC1 + C[S], 69.8
C-S: C=CC1CCC([S])C1 + [CH3], 74.0
C-H: [CH]=CC1CCC(SC)C1 + [H], 111.2
C-H: C=[C]C1CCC(SC)C1 + [H], 107.7
C-H: C=C[C]1CCC(SC)C1 + [H], 81.4
C-H: C=CC1[CH]CC(SC)C1 + [H], 96.8
C-H: C=CC1C[CH]C(SC)C1 + [H], 96.1
C-H: C=CC1CC[C](SC)C1 + [H], 90.1
C-H: [CH2]SC1CCC(C=C)C1 + [H], 93.5
C-H: C=CC1[CH]C(SC)CC1 + [H], 96.8

C=CC1CCCC1

C-C: [CH]=C + [CH]1CCCC1, 97.3
C-H: [CH]=CC1CCCC1 + [H], 111.1
C-H: C=[C]C1CCCC1 + [H], 108.0
C-H: C=C[C]1CCCC1 + [H], 81.2
C-H: C=CC1[CH]CCC1 + [H], 96.6
C-H: C=CC1C[CH]CC1 + [H], 96.2